Computed conformers (gas phase, atoms numbered as in the SMILES, hydrogens last, ±0.004 eV)

**C#CC/C=C/C=C/C=C\CC(=O)O**

conformer: shape | ΔE (eV)
- 1: C2-C3-C4-C5 0°; C4-C5-C6-C7 180°; C6-C7-C8-C9 179°; C8-C9-C10-C11 101°; C9-C10-C11-O12 -112° | 0.000
- 2: C2-C3-C4-C5 126°; C4-C5-C6-C7 -179°; C6-C7-C8-C9 -179°; C8-C9-C10-C11 147°; C9-C10-C11-O12 10° | 0.016
- 3: C2-C3-C4-C5 124°; C4-C5-C6-C7 -179°; C6-C7-C8-C9 -179°; C8-C9-C10-C11 -149°; C9-C10-C11-O12 -11° | 0.016
- 4: C2-C3-C4-C5 -123°; C4-C5-C6-C7 -179°; C6-C7-C8-C9 -178°; C8-C9-C10-C11 -97°; C9-C10-C11-O12 111° | 0.024
- 5: C2-C3-C4-C5 -124°; C4-C5-C6-C7 179°; C6-C7-C8-C9 178°; C8-C9-C10-C11 97°; C9-C10-C11-O12 -110° | 0.026

**C#CC/C=C/C=C\C=C/CC(=O)O**

- 1: C2-C3-C4-C5 1°; C4-C5-C6-C7 -180°; C6-C7-C8-C9 180°; C8-C9-C10-C11 171°; C9-C10-C11-O12 5° | 0.000
- 2: C2-C3-C4-C5 -123°; C4-C5-C6-C7 179°; C6-C7-C8-C9 -179°; C8-C9-C10-C11 -174°; C9-C10-C11-O12 -4° | 0.034
- 3: C2-C3-C4-C5 -123°; C4-C5-C6-C7 180°; C6-C7-C8-C9 -178°; C8-C9-C10-C11 152°; C9-C10-C11-O12 10° | 0.035
- 4: C2-C3-C4-C5 -15°; C4-C5-C6-C7 164°; C6-C7-C8-C9 -54°; C8-C9-C10-C11 111°; C9-C10-C11-O12 -156° | 0.037
- 5: C2-C3-C4-C5 4°; C4-C5-C6-C7 173°; C6-C7-C8-C9 -52°; C8-C9-C10-C11 -141°; C9-C10-C11-O12 -11° | 0.057

**C#CC/C=C/C=C\C=C\CC(=O)O**

- 1: C2-C3-C4-C5 -1°; C4-C5-C6-C7 179°; C6-C7-C8-C9 -180°; C8-C9-C10-C11 -128°; C9-C10-C11-O12 -12° | 0.000
- 2: C2-C3-C4-C5 -123°; C4-C5-C6-C7 180°; C6-C7-C8-C9 -180°; C8-C9-C10-C11 -128°; C9-C10-C11-O12 -11° | 0.036
- 3: C2-C3-C4-C5 122°; C4-C5-C6-C7 178°; C6-C7-C8-C9 -179°; C8-C9-C10-C11 -127°; C9-C10-C11-O12 -12° | 0.038
- 4: C2-C3-C4-C5 -124°; C4-C5-C6-C7 179°; C6-C7-C8-C9 -179°; C8-C9-C10-C11 -116°; C9-C10-C11-O12 120° | 0.046
- 5: C2-C3-C4-C5 123°; C4-C5-C6-C7 -180°; C6-C7-C8-C9 180°; C8-C9-C10-C11 -116°; C9-C10-C11-O12 122° | 0.048

**C#CC/C=C/C=C/C=C/CC=C**

- 1: C2-C3-C4-C5 0°; C4-C5-C6-C7 -180°; C6-C7-C8-C9 180°; C8-C9-C10-C11 -117°; C9-C10-C11-C12 -117° | 0.000
- 2: C2-C3-C4-C5 0°; C4-C5-C6-C7 -180°; C6-C7-C8-C9 -180°; C8-C9-C10-C11 -10°; C9-C10-C11-C12 117° | 0.010
- 3: C2-C3-C4-C5 -123°; C4-C5-C6-C7 -179°; C6-C7-C8-C9 -179°; C8-C9-C10-C11 117°; C9-C10-C11-C12 117° | 0.025
- 4: C2-C3-C4-C5 -122°; C4-C5-C6-C7 -179°; C6-C7-C8-C9 -179°; C8-C9-C10-C11 -117°; C9-C10-C11-C12 -117° | 0.025
- 5: C2-C3-C4-C5 -123°; C4-C5-C6-C7 -180°; C6-C7-C8-C9 -179°; C8-C9-C10-C11 -116°; C9-C10-C11-C12 10° | 0.031